## Calculated geometry (gas phase, Å, at the energy minimum)

### CS(=O)(=O)CBN, C2H8BNO2S

Rotational constants (GHz): 3.838, 1.657, 1.594

15
C2H8BNO2S
C -0.139 1.626 0.913
S 0.453 1.049 -0.649
O 1.785 0.538 -0.446
O 0.246 2.094 -1.607
C -0.609 -0.308 -1.022
B -0.509 -1.581 -0.071
N 0.649 -1.873 0.624
H 0.506 2.459 1.183
H -1.165 1.966 0.801
H -0.059 0.829 1.646
H -1.619 0.094 -1.097
H -0.310 -0.591 -2.037
H -1.449 -2.306 0.024
H 0.741 -2.689 1.200
H 1.479 -1.306 0.538

### CS(=O)(=O)CBS, C2H7BO2S2

Rotational constants (GHz): 4.303, 0.851, 0.838

14
C2H7BO2S2
C -0.516 0.057 2.263
S -0.584 -0.629 0.636
O -1.899 -0.390 0.112
O -0.069 -1.964 0.700
C 0.546 0.363 -0.298
B 0.492 -0.053 -1.821
S 0.710 1.233 -3.021
H -0.850 1.090 2.233
H -1.195 -0.543 2.865
H 0.498 -0.027 2.644
H 1.546 0.157 0.093
H 0.302 1.412 -0.127
H 0.354 -1.178 -2.158
H 0.664 0.471 -4.119

### C[S@@](=O)BCC(N)=O, C3H8BNO2S

Rotational constants (GHz): 3.853, 1.001, 0.869

16
C3H8BNO2S
C -2.676 0.613 0.208
S -1.156 -0.064 0.919
O -1.042 -1.499 0.486
B 0.007 0.990 -0.065
C 1.035 0.266 -0.969
C 2.184 -0.291 -0.111
N 1.859 -1.383 0.615
O 3.278 0.235 -0.098
H -2.739 1.670 0.459
H -3.491 0.065 0.671
H -2.687 0.459 -0.868
H -0.090 2.159 0.123
H 1.486 0.921 -1.706
H 0.538 -0.583 -1.449
H 2.570 -1.787 1.197
H 0.925 -1.770 0.589

### C[S@@](=O)BCO, C2H7BO2S

Rotational constants (GHz): 5.083, 1.981, 1.640

13
C2H7BO2S
C -1.077 -1.014 -1.595
S -0.389 0.571 -1.066
O -1.440 1.324 -0.306
B 0.944 -0.043 0.035
C 1.105 0.499 1.478
O -0.004 1.115 2.098
H -1.498 -1.535 -0.740
H -1.859 -0.779 -2.312
H -0.290 -1.596 -2.069
H 1.739 -0.750 -0.494
H 1.455 -0.319 2.118
H 1.970 1.187 1.435
H -0.656 1.341 1.418

### C[S@@](=O)BCc1ccc(Cl)cc1, C8H10BClOS

Rotational constants (GHz): 1.434, 0.376, 0.342

22
C8H10BClOS
C 2.368 1.407 -0.524
S 0.957 2.196 -1.327
O 0.656 1.450 -2.589
B -0.322 1.947 -0.027
C -1.657 1.264 -0.403
C -1.138 -0.092 0.049
C -1.267 -0.497 1.382
C -0.762 -1.716 1.811
C -0.100 -2.530 0.901
Cl 0.535 -4.050 1.428
C 0.067 -2.141 -0.422
C -0.447 -0.921 -0.843
H 2.532 1.880 0.442
H 3.224 1.564 -1.174
H 2.164 0.345 -0.411
H -0.037 2.348 1.055
H -1.873 1.253 -1.468
H -2.526 1.562 0.175
H -1.782 0.145 2.085
H -0.878 -2.035 2.836
H 0.590 -2.787 -1.111
H -0.303 -0.592 -1.865